**Computed heats of reaction (gas phase, 298.15 K, machine-learned potential, ±0.6 kcal/mol)**

| reaction | reaction enthalpy (kcal/mol) |
| --- | --- |
| CC(=CBr)C(C)(C)C + O (water) → CC(C(O)Br)C(C)(C)C | -9.9 |
| CC(=CBr)C(C)(C)C + BrBr (bromine) → CC(C)(C)C(C)(Br)C(Br)Br | -17.5 |
| CC(C)C1CCCC(C2CC2)O1 + ClCl (chlorine) → CC(C)(Cl)C1CCCC(C2CC2)O1 + Cl (hydrogen chloride) | -33.0 |
| CC(C)C1CCCC(C2CC2)O1 + C (methane) → CC (ethane) + CCC1CCCC(C2CC2)O1 | 3.6 |
| FC(F)C1CCOCC1 + ClCl (chlorine) → FC(F)C1(Cl)CCOCC1 + Cl (hydrogen chloride) | -29.7 |
| FC(F)C1CCOCC1 + ClCl (chlorine) → FC(F)C1CCOCC1Cl + Cl (hydrogen chloride) | -30.3 |